## Enthalpies of isomers of C8H8N2O3 (computed, gas phase, 298.15 K, ±0.6 kcal/mol)

isomer,enthalpy above the lowest of these (kcal/mol)
O=[N+]([O-])[C@H]1N[C@@H]1Oc1ccccc1,0.0
O=[N+]([O-])c1ccc([C@H]2C[N@]2O)cc1,23.3